Electron affinities of radicals, calculated (gas phase, 298.15 K, from a machine-learned potential, ±0.02 eV)

radical: anion, electron affinity (eV)
- N[CH]C(=O)C1(N)CCCCC1: N[CH-]C(=O)C1(N)CCCCC1, 1.320
- [NH]CC(=O)C1(N)CCCCC1: [NH-]CC(=O)C1(N)CCCCC1, 1.411
- [NH]C1(C(=O)CN)CCCCC1: [NH-]C1(C(=O)CN)CCCCC1, 1.754
- CC(=O)CN(C)C(=O)[CH]NC(C)=O: CC(=O)CN(C)C(=O)[CH-]NC(C)=O, 1.763
- COC(=O)[CH]SCC(C)C: COC(=O)[CH-]SCC(C)C, 1.821
- [CH2]C(=O)NCNC(=O)NCN(C)C: [CH2-]C(=O)NCNC(=O)NCN(C)C, 1.937
- C#Cc1ccc2c(c1)[N]C=C2Cc1ccccc1: C#Cc1ccc2c(Cc3ccccc3)c[n-]c2c1, 2.695
- CC(=O)[CH]N(C)C(=O)CNC(C)=O: CC(=O)[CH-]N(C)C(=O)CNC(C)=O, 2.876
- [CH2]C(=O)CN(C)C(=O)CNC(C)=O: [CH2-]C(=O)CN(C)C(=O)CNC(C)=O, 2.923
- [C]#CCC=CCC: [C-]#CCC=CCC, 2.941
- CC(=O)NCNC(=O)[N]CN(C)C: CC(=O)NCNC(=O)[N-]CN(C)C, 2.967
- [C]#Cc1ccc2c(Cc3ccccc3)c[nH]c2c1: [C-]#Cc1ccc2c(Cc3ccccc3)c[nH]c2c1, 2.973
- CC(=O)NC[N]C(=O)NCN(C)C: CC(=O)NC[N-]C(=O)NCN(C)C, 3.011
- O=[N+]([O-])c1cccc2c1[N]C(C1CC1)=C2: O=[N+]([O-])c1cccc2cc(C3CC3)[n-]c12, 3.072
- CC(=O)[N]CNC(=O)NCN(C)C: CC(=O)[N-]CNC(=O)NCN(C)C, 3.258
- CC(=O)CN(C)C(=O)C[N]C(C)=O: CC(=O)CN(C)C(=O)C[N-]C(C)=O, 3.291